## Reaction enthalpies from bond strengths, calculated (isolated molecules, 298.15 K, bond dissociation enthalpies in kJ/mol, from a machine-learned potential, ±2 kJ/mol)

C#CCOP(=O)(OC)OC + C → CCOP(=O)(OC)OC + C#C; broken C-C in C#CCOP(=O)(OC)OC 507.8, C-H in C 438.0; formed C-C in CCOP(=O)(OC)OC 381.3, C-H in C#C 557.2; ΔH 945.8 - 938.5 = 7.3 kJ/mol